Computed conformers (isolated molecules, atoms numbered as in the SMILES, hydrogens last, from a machine-learned potential, ±0.1 kcal/mol)

COC(=O)c1coc(CO)n1:

| conformer | shape | energy above the lowest (kcal/mol) |
| --- | --- | --- |
| 1 | C1-O2-C3-O4 0°; O2-C3-C5-C6 179°; O7-C8-C9-O10 180°; C8-C9-O10-H18 0°; hydrogen bond O10-H···N11 2.15 Å | 0.00 |
| 2 | C1-O2-C3-O4 0°; O2-C3-C5-C6 2°; O7-C8-C9-O10 -179°; C8-C9-O10-H18 0°; hydrogen bond O10-H···N11 2.16 Å | 0.39 |
| 3 | C1-O2-C3-O4 0°; O2-C3-C5-C6 179°; O7-C8-C9-O10 53°; C8-C9-O10-H18 -64° | 1.45 |
| 4 | C1-O2-C3-O4 1°; O2-C3-C5-C6 178°; O7-C8-C9-O10 -63°; C8-C9-O10-H18 173° | 2.51 |

C=C[C@H](S/C=C/c1ccc(OC)cc1)B(O)O:

| conformer | shape | energy above the lowest (kcal/mol) |
| --- | --- | --- |
| 1 | C1-C2-C3-S4 -119°; C2-C3-S4-C5 56°; C3-S4-C5-C6 144°; C5-C6-C7-C8 -13°; C9-C10-O11-C12 180° | 0.00 |
| 2 | C1-C2-C3-S4 -121°; C2-C3-S4-C5 179°; C3-S4-C5-C6 -138°; C5-C6-C7-C8 -164°; C9-C10-O11-C12 -180° | 2.32 |
| 3 | C1-C2-C3-S4 -123°; C2-C3-S4-C5 46°; C3-S4-C5-C6 -141°; C5-C6-C7-C8 13°; C9-C10-O11-C12 -180° | 2.43 |
| 4 | C1-C2-C3-S4 14°; C2-C3-S4-C5 180°; C3-S4-C5-C6 -138°; C5-C6-C7-C8 -162°; C9-C10-O11-C12 180° | 3.10 |

CCO[C@H](C)C(C)(C)c1ccc(O[C@H]2CCCS2)nc1/C=N/O:

| conformer | shape | energy above the lowest (kcal/mol) |
| --- | --- | --- |
| 1 | C1-C2-O3-C4 -176°; C2-O3-C4-C5 -79°; O3-C4-C6-C7 -50°; C4-C6-C9-C10 101°; C11-C12-O13-C14 174° | 0.00 |
| 2 | C1-C2-O3-C4 -84°; C2-O3-C4-C5 -87°; O3-C4-C6-C7 -161°; C4-C6-C9-C10 -68°; C11-C12-O13-C14 175° | 1.70 |
| 3 | C1-C2-O3-C4 74°; C2-O3-C4-C5 -120°; O3-C4-C6-C7 60°; C4-C6-C9-C10 -133°; C11-C12-O13-C14 178° | 2.20 |
| 4 | C1-C2-O3-C4 74°; C2-O3-C4-C5 -116°; O3-C4-C6-C7 -56°; C4-C6-C9-C10 68°; C11-C12-O13-C14 178° | 3.71 |
| 5 | C1-C2-O3-C4 -180°; C2-O3-C4-C5 -84°; O3-C4-C6-C7 -61°; C4-C6-C9-C10 -111°; C11-C12-O13-C14 -1° | 4.14 |

CCO[C@H](C)C(C)(C)c1ccc(O[C@@H]2CCCS2)nc1/C=N/O:

| conformer | shape | energy above the lowest (kcal/mol) |
| --- | --- | --- |
| 1 | C1-C2-O3-C4 -171°; C2-O3-C4-C5 -75°; O3-C4-C6-C7 59°; C4-C6-C9-C10 -126°; C11-C12-O13-C14 -176° | 0.00 |
| 2 | C1-C2-O3-C4 -173°; C2-O3-C4-C5 -75°; O3-C4-C6-C7 59°; C4-C6-C9-C10 -111°; C11-C12-O13-C14 -175° | 1.91 |
| 3 | C1-C2-O3-C4 -177°; C2-O3-C4-C5 -119°; O3-C4-C6-C7 -55°; C4-C6-C9-C10 -133°; C11-C12-O13-C14 -177° | 2.48 |
| 4 | C1-C2-O3-C4 -177°; C2-O3-C4-C5 -83°; O3-C4-C6-C7 -63°; C4-C6-C9-C10 -106°; C11-C12-O13-C14 -177° | 3.11 |
| 5 | C1-C2-O3-C4 -85°; C2-O3-C4-C5 -87°; O3-C4-C6-C7 -173°; C4-C6-C9-C10 -19°; C11-C12-O13-C14 -177° | 4.40 |

c1ccc([C@H]2CCC[C@H](c3ccccc3)O2)cc1:

| conformer | shape | energy above the lowest (kcal/mol) |
| --- | --- | --- |
| 1 | C3-C4-C5-C6 -89°; C8-C9-C10-C11 24°; C4 on C5 equatorial; C10 on C9 axial | 0.00 |
| 2 | C3-C4-C5-C6 -92°; C8-C9-C10-C11 24°; C4 on C5 equatorial; C10 on C9 axial | 0.00 |
| 3 | C3-C4-C5-C6 -17°; C8-C9-C10-C11 15°; C4 on C5 equatorial; C10 on C9 axial | 1.50 |
| 4 | C3-C4-C5-C6 -131°; C8-C9-C10-C11 -94° | 3.71 |
| 5 | C3-C4-C5-C6 -132°; C8-C9-C10-C11 -102° | 3.72 |

COc1ccc([C@H]2C[N@@]2S(C)(=O)=O)cc1:

| conformer | shape | energy above the lowest (kcal/mol) |
| --- | --- | --- |
| 1 | C1-O2-C3-C4 -179°; C5-C6-C7-C8 32°; C8-N9-S10-C11 -102° | 0.00 |
| 2 | C1-O2-C3-C4 179°; C5-C6-C7-C8 -155°; C8-N9-S10-C11 -104° | 0.00 |
| 3 | C1-O2-C3-C4 179°; C5-C6-C7-C8 -176°; C8-N9-S10-C11 145° | 0.38 |
| 4 | C1-O2-C3-C4 -179°; C5-C6-C7-C8 5°; C8-N9-S10-C11 146° | 0.61 |